# Computed electron affinities of radicals (isolated molecules, 298.15 K, from a machine-learned potential, ±0.5 kcal/mol)

radical: anion, electron affinity (kcal/mol)
- C[C](CC[N+](=O)[O-])S(C)(=O)=O: C[C-](CC[N+](=O)[O-])S(C)(=O)=O, 51.0
- [CH2]S(=O)(=O)C(C)CC[N+](=O)[O-]: [CH2-]S(=O)(=O)C(C)CC[N+](=O)[O-], 61.0
- [CH2]S(=O)(=O)OC(C)CC[N+](=O)[O-]: [CH2-]S(=O)(=O)OC(C)CC[N+](=O)[O-], 61.2